Conformers of CC(=O)Nc1c(CN)cccc1C(C)=O, calculated (isolated molecules, atoms numbered as in the SMILES, hydrogens last, ±0.4 kJ/mol)

conformer: shape | relative energy (kJ/mol)
1: C1-C2-N4-C5 -166°; C2-N4-C5-C6 -58°; C5-C6-C7-N8 120°; C6-C7-N8-H22 -71°; C11-C12-C13-C14 16°; hydrogen bond N4-H···O15 1.88 Å; hydrogen bond N8-H···O3 2.22 Å | 0.00
2: C1-C2-N4-C5 169°; C2-N4-C5-C6 61°; C5-C6-C7-N8 -112°; C6-C7-N8-H22 -56°; C11-C12-C13-C14 -16°; hydrogen bond N4-H···O15 1.89 Å; hydrogen bond N8-H···O3 2.14 Å | 1.84
3: C1-C2-N4-C5 170°; C2-N4-C5-C6 58°; C5-C6-C7-N8 148°; C6-C7-N8-H22 -72°; C11-C12-C13-C14 -17°; hydrogen bond N4-H···O15 1.89 Å | 3.00
4: C1-C2-N4-C5 170°; C2-N4-C5-C6 -131°; C5-C6-C7-N8 -58°; C6-C7-N8-H22 -61°; C11-C12-C13-C14 -139°; hydrogen bond N4-H···N8 2.04 Å | 7.94